Conformers, computed (isolated molecules, atoms numbered as in the SMILES, hydrogens last, machine-learned potential, ±0.1 kcal/mol):

CC(=O)/C=C\[C@@H]1CO1

conformer  shape                                 ΔE (kcal/mol)
1          C1-C2-C4-C5 -165°; C4-C5-C6-C7 -139°  0.00
2          C1-C2-C4-C5 3°; C4-C5-C6-C7 -141°     2.60
3          C1-C2-C4-C5 100°; C4-C5-C6-C7 53°     3.22

CC(=O)[C@@H](C)N(CC(F)(F)F)c1cncnn1

conformer  shape                                                                                        ΔE (kcal/mol)
1          C1-C2-C4-C5 18°; C2-C4-N6-C7 93°; C4-N6-C7-C8 96°; N6-C7-C8-F9 -178°; C4-N6-C12-C13 -177°    0.00
2          C1-C2-C4-C5 154°; C2-C4-N6-C7 -58°; C4-N6-C7-C8 114°; N6-C7-C8-F9 60°; C4-N6-C12-C13 168°    1.51
3          C1-C2-C4-C5 -169°; C2-C4-N6-C7 120°; C4-N6-C7-C8 77°; N6-C7-C8-F9 53°; C4-N6-C12-C13 7°      1.81
4          C1-C2-C4-C5 -162°; C2-C4-N6-C7 116°; C4-N6-C7-C8 84°; N6-C7-C8-F9 -63°; C4-N6-C12-C13 -169°  1.85
5          C1-C2-C4-C5 41°; C2-C4-N6-C7 -96°; C4-N6-C7-C8 77°; N6-C7-C8-F9 58°; C4-N6-C12-C13 1°        3.19

O=C(CCO)OCC1CC1

conformer  shape                                                                                                                   ΔE (kcal/mol)
1          O1-C2-C3-C4 11°; C2-C3-C4-O5 -64°; C3-C4-O5-H15 64°; O1-C2-O6-C7 1°; C2-O6-C7-C8 -178°; hydrogen bond O5-H···O1 2.14 Å  0.00
2          O1-C2-C3-C4 7°; C2-C3-C4-O5 -63°; C3-C4-O5-H15 65°; O1-C2-O6-C7 1°; C2-O6-C7-C8 178°; hydrogen bond O5-H···O1 2.14 Å    0.00
3          O1-C2-C3-C4 10°; C2-C3-C4-O5 -63°; C3-C4-O5-H15 64°; O1-C2-O6-C7 1°; C2-O6-C7-C8 -179°; hydrogen bond O5-H···O1 2.13 Å  0.93
4          O1-C2-C3-C4 -155°; C2-C3-C4-O5 -72°; C3-C4-O5-H15 61°; O1-C2-O6-C7 0°; C2-O6-C7-C8 -177°                                1.73
5          O1-C2-C3-C4 3°; C2-C3-C4-O5 -179°; C3-C4-O5-H15 180°; O1-C2-O6-C7 3°; C2-O6-C7-C8 93°                                   2.61